**Enthalpies of isomers, calculated (isolated molecules, 298.15 K, from a machine-learned potential, ±0.01 eV)**

**C3H5ClN2O**

isomer: relative enthalpy (eV)
NCC(=O)/N=C\Cl: 0.000
NCC(=O)/N=C/Cl: 0.093

**C4H10N2OS**

C[S@](=O)[C@@H]1N[C@@H]1CN: 0.159
C[S@](=O)[C@H]1N[C@H]1CN: 0.185
C[S@](=O)[C@@H]1N[C@H]1CN: 0.048
C[S@](=O)[C@H]1N[C@@H]1CN: 0.000

**C16H27ClN2OS2**

CCc1c[nH]cc1[C@](C)(CSC)[C@H](NO)[C@@H](Cl)[C@@H]1CCSC1: 0.003
CCc1c[nH]cc1[C@](C)(CSC)[C@H](NO)[C@H](Cl)[C@H]1CCSC1: 0.000
CCc1c[nH]cc1[C@](C)(CSC)[C@H](NO)[C@@H](Cl)[C@H]1CCSC1: 0.064
CCc1c[nH]cc1[C@](C)(CSC)[C@H](NO)[C@H](Cl)[C@@H]1CCSC1: 0.106

**C8H13NOSi**

C[Si](C)(C)CC(=O)/C=C\C#N: 0.055
C[Si](C)(C)CC(=O)/C=C/C#N: 0.000

**C8H15O4P**

CP(C)[C@H]1C[C@@H](C(=O)OCO)CO1: 0.014
CP(C)[C@H]1C[C@H](C(=O)OCO)CO1: 0.000

**C19H28NO3P**

CP(C)[C@H]1C[C@]2(C)OCCC[C@H]2[C@]1(NCc1ccccc1)C(=O)O: 0.124
CP(C)[C@H]1C[C@]2(C)OCCC[C@H]2[C@@]1(NCc1ccccc1)C(=O)O: 0.173
CP(C)[C@H]1C[C@@]2(C)OCCC[C@H]2[C@@]1(NCc1ccccc1)C(=O)O: 0.025
CP(C)[C@H]1C[C@@]2(C)OCCC[C@H]2[C@]1(NCc1ccccc1)C(=O)O: 0.000

**C10H14O3**

COC(=O)/C=C/C=C/C=C/CCO: 0.000
COC(=O)/C=C/C=C/C=C\CCO: 0.068
COC(=O)/C=C/C=C\C=C/CCO: 0.115
COC(=O)/C=C/C=C\C=C\CCO: 0.037

**C5H6N2O2Si**

N#C[C@H]1C(=O)NC(=O)[C@H]1[SiH3]: 0.006
N#C[C@H]1C(=O)NC(=O)[C@@H]1[SiH3]: 0.000